Conformers (computed, isolated molecules, atoms numbered as in the SMILES, hydrogens last, ±0.4 kJ/mol)

c1n[nH]c(C[C@]23CCCC[C@@H]2CCNC3)n1:

conformer,shape,relative energy (kJ/mol)
1,N3-C4-C5-C6 -88°; C4-C5-C6-C7 -74°; C5 on C6 axial; C15 on C6 equatorial; C12 on C11 equatorial; C5 on C6 axial; C7 on C6 equatorial; C10 on C11 equatorial,0.0
2,N3-C4-C5-C6 65°; C4-C5-C6-C7 162°; C5 on C6 axial; C15 on C6 equatorial; C12 on C11 equatorial; C5 on C6 axial; C7 on C6 equatorial; C10 on C11 equatorial; hydrogen bond N3-H···N14 2.04 Å,7.2

CS[C@](C)(Oc1nnsn1)C(F)(F)F:

conformer,shape,relative energy (kJ/mol)
1,C1-S2-C3-C4 180°; S2-C3-O5-C6 46°; C3-O5-C6-N7 56°; S2-C3-C11-F12 -57°,0.0
2,C1-S2-C3-C4 167°; S2-C3-O5-C6 156°; C3-O5-C6-N7 -179°; S2-C3-C11-F12 177°,10.8
3,C1-S2-C3-C4 51°; S2-C3-O5-C6 -41°; C3-O5-C6-N7 -90°; S2-C3-C11-F12 169°,13.4
4,C1-S2-C3-C4 169°; S2-C3-O5-C6 175°; C3-O5-C6-N7 -44°; S2-C3-C11-F12 178°,13.9

N#C[C@H]1C(=O)NC(=O)[C@H]1CC(=O)O:

conformer,shape,relative energy (kJ/mol)
1,C7-C9-C10-C11 58°; C9-C10-C11-O12 -5°; C10-C11-O13-H19 -180°,0.0
2,C7-C9-C10-C11 -172°; C9-C10-C11-O12 2°; C10-C11-O13-H19 179°,0.5
3,C7-C9-C10-C11 -78°; C9-C10-C11-O12 -27°; C10-C11-O13-H19 178°,10.5
4,C7-C9-C10-C11 -172°; C9-C10-C11-O12 177°; C10-C11-O13-H19 -179°,11.2
5,C7-C9-C10-C11 62°; C9-C10-C11-O12 173°; C10-C11-O13-H19 178°,11.3

N#C[C@H]1C(=O)NC(=O)[C@@H]1CC(=O)O:

conformer,shape,relative energy (kJ/mol)
1,C7-C9-C10-C11 -59°; C9-C10-C11-O12 0°; C10-C11-O13-H19 -179°,0.0
2,C7-C9-C10-C11 177°; C9-C10-C11-O12 3°; C10-C11-O13-H19 -180°,12.0
3,C7-C9-C10-C11 -55°; C9-C10-C11-O12 172°; C10-C11-O13-H19 178°,12.2
4,C7-C9-C10-C11 -176°; C9-C10-C11-O12 96°; C10-C11-O13-H19 175°,13.4
5,C7-C9-C10-C11 75°; C9-C10-C11-O12 31°; C10-C11-O13-H19 -178°,13.8

CS[C@H]1C(=O)OC[C@H]1N(C)C:

conformer,shape,relative energy (kJ/mol)
1,C1-S2-C3-C4 64°; C7-C8-N9-C10 180°,0.0
2,C1-S2-C3-C4 71°; C7-C8-N9-C10 -77°,10.2
3,C1-S2-C3-C4 -60°; C7-C8-N9-C10 -56°,12.9
4,C1-S2-C3-C4 -177°; C7-C8-N9-C10 -75°,16.1

CS[C@H]1C(=O)OC[C@@H]1N(C)C:

conformer,shape,relative energy (kJ/mol)
1,C1-S2-C3-C4 62°; C7-C8-N9-C10 -53°,0.0
2,C1-S2-C3-C4 72°; C7-C8-N9-C10 62°,2.8
3,C1-S2-C3-C4 -47°; C7-C8-N9-C10 -177°,5.0
4,C1-S2-C3-C4 171°; C7-C8-N9-C10 171°,8.3
5,C1-S2-C3-C4 68°; C7-C8-N9-C10 68°,14.4